Relaxed molecules: computed positions (Å); atoms in the order of the SMILES, hydrogens last

COC(=O)C(C(=O)O)C(=O)O:

17
COC(=O)C(C(=O)O)C(=O)O
C 1.182 2.625 0.250
O 0.166 1.615 0.398
C 0.565 0.385 0.164
O 1.716 0.068 -0.063
C -0.581 -0.593 0.230
C -0.217 -2.056 0.486
O -1.108 -2.855 0.660
O 1.052 -2.397 0.490
C -1.418 -0.480 -1.064
O -1.193 0.352 -1.895
O -2.418 -1.350 -1.154
H 1.991 2.443 0.950
H 1.563 2.610 -0.766
H 0.684 3.562 0.464
H -1.248 -0.298 1.042
H 1.590 -1.608 0.255
H -2.326 -2.018 -0.447

Bonds of each atom but hydrogen, with their lengths:
C1: O2 1.440, H12 1.085, H13 1.085, H14 1.082
O2: C1 1.440, C3 1.314
C3: O2 1.314, O4 1.215, C5 1.508
O4: C3 1.215
C5: C3 1.508, C6 1.529, C9 1.545, H15 1.091
C6: C5 1.529, O7 1.209, O8 1.314
O7: C6 1.209
O8: C6 1.314, H16 0.983
C9: C5 1.545, O10 1.197, O11 1.329
O10: C9 1.197
O11: C9 1.329, H17 0.977

Double bonds: C3=O4, C6=O7, C9=O10

Angles: C1–O2–C3 115°, O2–C3–O4 124°, O2–C3–C5 112°, O4–C3–C5 124°, C3–C5–C6 117°, C3–C5–C9 109°, C6–C5–C9 110°, C5–C6–O7 119°, C5–C6–O8 119°, O7–C6–O8 123°, C5–C9–O10 122°, C5–C9–O11 115°, O10–C9–O11 123°

C=C[C@H](S/C=C/C(C)=O)P(C)C:

27
C=C[C@H](S/C=C/C(C)=O)P(C)C
C -1.785 -1.102 -1.739
C -1.369 0.139 -1.481
C 0.046 0.484 -1.164
S 0.174 1.238 0.491
C -0.324 -0.092 1.479
C -0.314 -0.082 2.820
C -0.788 -1.270 3.566
C -0.773 -1.155 5.068
O -1.167 -2.281 3.005
P 0.710 1.743 -2.373
C 0.699 0.677 -3.867
C 2.493 1.635 -1.950
H -1.100 -1.940 -1.723
H -2.821 -1.308 -1.966
H -2.069 0.966 -1.487
H 0.679 -0.407 -1.185
H -0.687 -0.976 0.967
H 0.026 0.780 3.382
H -1.149 -2.071 5.512
H 0.243 -0.965 5.414
H -1.386 -0.309 5.381
H 1.191 -0.281 -3.689
H 1.220 1.201 -4.668
H -0.325 0.497 -4.185
H 2.845 0.601 -1.925
H 3.060 2.183 -2.702
H 2.676 2.098 -0.982

Bonds of each atom but hydrogen, with their lengths:
C1: C2 1.334, H13 1.082, H14 1.080
C2: C1 1.334, C3 1.491, H15 1.083
C3: C2 1.491, S4 1.823, P10 1.868, H16 1.093
S4: C3 1.823, C5 1.730
C5: S4 1.730, C6 1.341, H17 1.084
C6: C5 1.341, C7 1.481, H18 1.084
C7: C6 1.481, C8 1.506, O9 1.217
C8: C7 1.506, H19 1.085, H20 1.090, H21 1.091
O9: C7 1.217
P10: C3 1.868, C11 1.835, C12 1.836
C11: P10 1.835, H22 1.092, H23 1.090, H24 1.087
C12: P10 1.836, H25 1.093, H26 1.090, H27 1.089

Double bonds: C1=C2, C5=C6, C7=O9

Angles: C1–C2–C3 124°, C2–C3–S4 111°, C2–C3–P10 111°, S4–C3–P10 106°, C3–S4–C5 100°, S4–C5–C6 124°, C5–C6–C7 120°, C6–C7–C8 116°, C6–C7–O9 122°, C8–C7–O9 122°, C3–P10–C11 98°, C3–P10–C12 99°, C11–P10–C12 99°

CC(C)[C@H]1CN1c1ccccc1:

27
CC(C)[C@H]1CN1c1ccccc1
C 1.053 0.956 -2.395
C -0.402 0.531 -2.252
C -1.345 1.548 -2.883
C -0.747 0.334 -0.801
C -1.733 -0.683 -0.354
N -0.300 -0.902 -0.176
C 0.221 -0.850 1.133
C -0.300 -1.673 2.132
C 0.269 -1.676 3.400
C 1.358 -0.861 3.687
C 1.876 -0.040 2.691
C 1.314 -0.031 1.420
H 1.221 1.916 -1.903
H 1.717 0.218 -1.945
H 1.326 1.069 -3.444
H -0.534 -0.436 -2.744
H -2.386 1.238 -2.783
H -1.126 1.673 -3.943
H -1.237 2.522 -2.403
H -0.675 1.223 -0.179
H -2.312 -0.469 0.536
H -2.211 -1.319 -1.086
H -1.143 -2.311 1.906
H -0.143 -2.317 4.167
H 1.797 -0.863 4.675
H 2.722 0.600 2.902
H 1.721 0.602 0.643

Bonds of each atom but hydrogen, with their lengths:
C1: C2 1.523, H13 1.092, H14 1.090, H15 1.090
C2: C1 1.523, C3 1.524, C4 1.504, H16 1.093
C3: C2 1.524, H17 1.091, H18 1.090, H19 1.091
C4: C2 1.504, C5 1.485, N6 1.455, H20 1.087
C5: C4 1.485, N6 1.461, H21 1.083, H22 1.081
N6: C4 1.455, C5 1.461, C7 1.410
C7: N6 1.410, C8 1.395, C12 1.396
C8: C7 1.395, C9 1.390, H23 1.081
C9: C8 1.390, C10 1.390, H24 1.081
C10: C9 1.390, C11 1.391, H25 1.081
C11: C10 1.391, C12 1.390, H26 1.082
C12: C7 1.396, C11 1.390, H27 1.082

Aromatic bonds: C7:C8, C7:C12, C8:C9, C9:C10, C10:C11, C11:C12

Angles: C1–C2–C3 111°, C1–C2–C4 110°, C3–C2–C4 110°, C2–C4–C5 122°, C2–C4–N6 117°, C5–C4–N6 60°, C4–C5–N6 59°, C4–N6–C5 61°, C4–N6–C7 119°, C5–N6–C7 118°, N6–C7–C8 120°, N6–C7–C12 120°, C8–C7–C12 119°, C7–C8–C9 120°, C8–C9–C10 121°, C9–C10–C11 119°, C10–C11–C12 121°, C7–C12–C11 120°